## Proton affinities of O=Cc1ccc2c(Cc3ccccc3)c[nH]c2c1, computed (isolated molecules, 298.15 K, from a machine-learned potential, ±0.03 eV)

| ion formed | atom | proton affinity (eV) |
| --- | --- | --- |
| [OH+]=Cc1ccc2c(Cc3ccccc3)c[nH]c2c1 | O | 9.335 |